# Conformers of C=C[C@](N)(C#N)Cc1ccc(N)cc1, calculated (isolated molecules, atoms numbered as in the SMILES, hydrogens last, ±0.1 kcal/mol)

conformer: shape | energy above the lowest (kcal/mol)
1: C1-C2-C3-N4 -11°; C2-C3-N4-H18 177°; C2-C3-C7-C8 -178°; C3-C7-C8-C9 -84°; C10-C11-N12-H24 -156° | 0.00
2: C1-C2-C3-N4 -13°; C2-C3-N4-H18 179°; C2-C3-C7-C8 55°; C3-C7-C8-C9 -95°; C10-C11-N12-H24 -27° | 1.13
3: C1-C2-C3-N4 120°; C2-C3-N4-H18 -54°; C2-C3-C7-C8 -62°; C3-C7-C8-C9 91°; C10-C11-N12-H24 157° | 1.36
4: C1-C2-C3-N4 125°; C2-C3-N4-H18 -57°; C2-C3-C7-C8 -50°; C3-C7-C8-C9 -81°; C10-C11-N12-H24 157° | 1.50
5: C1-C2-C3-N4 -6°; C2-C3-N4-H18 -55°; C2-C3-C7-C8 -69°; C3-C7-C8-C9 -90°; C10-C11-N12-H24 -156° | 2.05